Effects of one substituent (calculated, isolated molecules, 298.15 K, machine-learned potential, ±2 kJ/mol)

Bond dissociation enthalpy

{"substituent": "ethyl", "molecule": "CCCOc1cccc(C(C)(C)C)c1", "product": "CC[CH]Oc1cccc(C(C)(C)C)c1 + [H]", "bond_dissociation_enthalpy_kj_per_mol": 403}
{"substituent": "trifluoromethyl", "molecule": "CC(C)(C)c1cccc(OCC(F)(F)F)c1", "product": "CC(C)(C)c1cccc(O[CH]C(F)(F)F)c1 + [H]", "bond_dissociation_enthalpy_kj_per_mol": 406}
{"substituent": "hydroxy", "molecule": "CC(C)(C)c1cccc(OCO)c1", "product": "CC(C)(C)c1cccc(O[CH]O)c1 + [H]", "bond_dissociation_enthalpy_kj_per_mol": 404}
{"substituent": "methyl", "molecule": "CCOc1cccc(C(C)(C)C)c1", "product": "C[CH]Oc1cccc(C(C)(C)C)c1 + [H]", "bond_dissociation_enthalpy_kj_per_mol": 402}
{"substituent": "methoxy", "molecule": "COCOc1cccc(C(C)(C)C)c1", "product": "CO[CH]Oc1cccc(C(C)(C)C)c1 + [H]", "bond_dissociation_enthalpy_kj_per_mol": 409}
{"substituent": "carboxy", "molecule": "CC(C)(C)c1cccc(OCC(=O)O)c1", "product": "CC(C)(C)c1cccc(O[CH]C(=O)O)c1 + [H]", "bond_dissociation_enthalpy_kj_per_mol": 369}
{"substituent": "bromo", "molecule": "CC(C)(C)c1cccc(OCBr)c1", "product": "CC(C)(C)c1cccc(O[CH]Br)c1 + [H]", "bond_dissociation_enthalpy_kj_per_mol": 406}
{"substituent": "hydroxymethyl", "molecule": "CC(C)(C)c1cccc(OCCO)c1", "product": "CC(C)(C)c1cccc(O[CH]CO)c1 + [H]", "bond_dissociation_enthalpy_kj_per_mol": 406}
{"substituent": "chloro", "molecule": "CC(C)(C)c1cccc(OCCl)c1", "product": "CC(C)(C)c1cccc(O[CH]Cl)c1 + [H]", "bond_dissociation_enthalpy_kj_per_mol": 405}
{"substituent": "amino", "molecule": "CC(C)(C)c1cccc(OCN)c1", "product": "CC(C)(C)c1cccc(O[CH]N)c1 + [H]", "bond_dissociation_enthalpy_kj_per_mol": 403}
{"substituent": "formyl", "molecule": "CC(C)(C)c1cccc(OCC=O)c1", "product": "CC(C)(C)c1cccc(O[CH]C=O)c1 + [H]", "bond_dissociation_enthalpy_kj_per_mol": 354}
{"substituent": "cyclopropyl", "molecule": "CC(C)(C)c1cccc(OCC2CC2)c1", "product": "CC(C)(C)c1cccc(O[CH]C2CC2)c1 + [H]", "bond_dissociation_enthalpy_kj_per_mol": 396}
{"substituent": "ethynyl", "molecule": "C#CCOc1cccc(C(C)(C)C)c1", "product": "C#C[CH]Oc1cccc(C(C)(C)C)c1 + [H]", "bond_dissociation_enthalpy_kj_per_mol": 361}
{"substituent": "acetamido", "molecule": "CC(=O)NCOc1cccc(C(C)(C)C)c1", "product": "CC(=O)N[CH]Oc1cccc(C(C)(C)C)c1 + [H]", "bond_dissociation_enthalpy_kj_per_mol": 403}
{"substituent": "fluoro", "molecule": "CC(C)(C)c1cccc(OCF)c1", "product": "CC(C)(C)c1cccc(O[CH]F)c1 + [H]", "bond_dissociation_enthalpy_kj_per_mol": 418}
{"substituent": "vinyl", "molecule": "C=CCOc1cccc(C(C)(C)C)c1", "product": "C=C[CH]Oc1cccc(C(C)(C)C)c1 + [H]", "bond_dissociation_enthalpy_kj_per_mol": 342}
{"substituent": "dimethylamino", "molecule": "CN(C)COc1cccc(C(C)(C)C)c1", "product": "CN(C)[CH]Oc1cccc(C(C)(C)C)c1 + [H]", "bond_dissociation_enthalpy_kj_per_mol": 393}
{"substituent": "cyano", "molecule": "CC(C)(C)c1cccc(OCC#N)c1", "product": "CC(C)(C)c1cccc(O[CH]C#N)c1 + [H]", "bond_dissociation_enthalpy_kj_per_mol": 371}
{"substituent": "methylsulfonyl", "molecule": "CC(C)(C)c1cccc(OCS(C)(=O)=O)c1", "product": "CC(C)(C)c1cccc(O[CH]S(C)(=O)=O)c1 + [H]", "bond_dissociation_enthalpy_kj_per_mol": 405}
{"substituent": "aminomethyl", "molecule": "CC(C)(C)c1cccc(OCCN)c1", "product": "CC(C)(C)c1cccc(O[CH]CN)c1 + [H]", "bond_dissociation_enthalpy_kj_per_mol": 404}

Deprotonation enthalpy

{"substituent": "chloromethyl", "molecule": "O=CC(O)CC(=O)CCCl", "product": "O=C[C-](O)CC(=O)CCCl", "deprotonation_enthalpy_kj_per_mol": 1456}
{"substituent": "acetamido", "molecule": "CC(=O)NCC(=O)CC(O)C=O", "product": "CC(=O)NCC(=O)C[C-](O)C=O", "deprotonation_enthalpy_kj_per_mol": 1417}
{"substituent": "phenoxy", "molecule": "O=CC(O)CC(=O)COc1ccccc1", "product": "O=C[C-](O)CC(=O)COc1ccccc1", "deprotonation_enthalpy_kj_per_mol": 1445}
{"substituent": "trimethylsilyl", "molecule": "C[Si](C)(C)CC(=O)CC(O)C=O", "product": "C[Si](C)(C)CC(=O)C[C-](O)C=O", "deprotonation_enthalpy_kj_per_mol": 1472}
{"substituent": "4-aminophenyl", "molecule": "Nc1ccc(CC(=O)CC(O)C=O)cc1", "product": "Nc1ccc(CC(=O)C[C-](O)C=O)cc1", "deprotonation_enthalpy_kj_per_mol": 1467}
{"substituent": "H", "molecule": "CC(=O)CC(O)C=O", "product": "CC(=O)C[C-](O)C=O", "deprotonation_enthalpy_kj_per_mol": 1470}
{"substituent": "dimethylphosphino", "molecule": "CP(C)CC(=O)CC(O)C=O", "product": "CP(C)CC(=O)C[C-](O)C=O", "deprotonation_enthalpy_kj_per_mol": 1462}

Proton affinity

{"substituent": "isopropenyl", "molecule": "C=C(C)C(O)(C#N)CS(C)(=O)=O", "product": "C=C(C)C(O)(C#[NH+])CS(C)(=O)=O", "proton_affinity_kj_per_mol": 805}
{"substituent": "4-chlorophenyl", "molecule": "CS(=O)(=O)CC(O)(C#N)c1ccc(Cl)cc1", "product": "CS(=O)(=O)CC(O)(C#[NH+])c1ccc(Cl)cc1", "proton_affinity_kj_per_mol": 801}
{"substituent": "H", "molecule": "CS(=O)(=O)CC(O)C#N", "product": "CS(=O)(=O)CC(O)C#[NH+]", "proton_affinity_kj_per_mol": 786}
{"substituent": "trifluoromethyl", "molecule": "CS(=O)(=O)CC(O)(C#N)C(F)(F)F", "product": "CS(=O)(=O)CC(O)(C#[NH+])C(F)(F)F", "proton_affinity_kj_per_mol": 764}
{"substituent": "4-nitrophenyl", "molecule": "CS(=O)(=O)CC(O)(C#N)c1ccc([N+](=O)[O-])cc1", "product": "CS(=O)(=O)CC(O)(C#[NH+])c1ccc([N+](=O)[O-])cc1", "proton_affinity_kj_per_mol": 784}
{"substituent": "methylsulfonyl", "molecule": "CS(=O)(=O)CC(O)(C#N)S(C)(=O)=O", "product": "CS(=O)(=O)CC(O)(C#[NH+])S(C)(=O)=O", "proton_affinity_kj_per_mol": 776}